Computed isomers of C10H9N9O4S (gas phase, 298.15 K, ±1.4 kJ/mol)

isomer,enthalpy above the lowest of these (kJ/mol)
NN(C(=O)Oc1scnc1CO)/C(=N\O)n1nc2cncnc2n1,3.8
NN(C(=O)Oc1scnc1CO)/C(=N/O)n1nc2cncnc2n1,0.0